## Bond dissociation enthalpies, calculated (isolated molecules, 298.15 K, some bonds left out, ±2 kJ/mol)

### CS(=O)(=O)c1cccc(CCC(F)(F)F)c1

| bond | radicals formed | bond dissociation enthalpy (kJ/mol) |
| --- | --- | --- |
| C-S | methyl radical ([CH3]) + O=[S](=O)c1cccc(CCC(F)(F)F)c1 | 301 |
| C-C | [CH2]c1cccc(S(C)(=O)=O)c1 + [CH2]C(F)(F)F | 338 |
| C-S | C[S](=O)=O + FC(F)(F)CCc1c[c]ccc1 | 347 |
| C-H | CS(=O)(=O)c1cccc([CH]CC(F)(F)F)c1 + hydrogen atom ([H]) | 373 |
| C-C | [CH2]Cc1cccc(S(C)(=O)=O)c1 + F[C](F)F | 424 |
| C-H | CS(=O)(=O)c1cccc(C[CH]C(F)(F)F)c1 + hydrogen atom ([H]) | 430 |
| C-C | CS(=O)(=O)c1c[c]ccc1 + [CH2]CC(F)(F)F | 434 |
| C-H | [CH2]S(=O)(=O)c1cccc(CCC(F)(F)F)c1 + hydrogen atom ([H]) | 437 |
| C-H | CS(=O)(=O)c1cc[c]c(CCC(F)(F)F)c1 + hydrogen atom ([H]) | 473 |
| C-H | CS(=O)(=O)c1c[c]cc(CCC(F)(F)F)c1 + hydrogen atom ([H]) | 474 |
| C-H | CS(=O)(=O)c1[c]c(CCC(F)(F)F)ccc1 + hydrogen atom ([H]) | 478 |
| C-H | CS(=O)(=O)c1[c]ccc(CCC(F)(F)F)c1 + hydrogen atom ([H]) | 480 |
| C-F | CS(=O)(=O)c1cccc(CC[C](F)F)c1 + fluorine atom ([F]) | 533 |

### COc1cccc(C(=O)Cc2ccccc2)c1

| bond | radicals formed | bond dissociation enthalpy (kJ/mol) |
| --- | --- | --- |
| C-O | methyl radical ([CH3]) + [O]c1cccc(C(=O)Cc2ccccc2)c1 | 277 |
| C-C | COc1cccc([C]=O)c1 + benzyl radical ([CH2]c1ccccc1) | 301 |
| C-H | COc1cccc(C(=O)[CH]c2ccccc2)c1 + hydrogen atom ([H]) | 352 |
| C-C | [CH2]C(=O)c1cccc(OC)c1 + phenyl radical ([c]1ccccc1) | 406 |
| C-H | [CH2]Oc1cccc(C(=O)Cc2ccccc2)c1 + hydrogen atom ([H]) | 411 |
| C-C | COc1c[c]ccc1 + O=[C]Cc1ccccc1 | 413 |
| C-O | methoxy radical (C[O]) + O=C(Cc1ccccc1)c1c[c]ccc1 | 429 |
| C-H | COc1cccc(C(=O)Cc2[c]cccc2)c1 + hydrogen atom ([H]) | 470 |
| C-H | COc1cc[c]c(C(=O)Cc2ccccc2)c1 + hydrogen atom ([H]) | 471 |
| C-H | COc1cccc(C(=O)Cc2c[c]ccc2)c1 + hydrogen atom ([H]) | 471 |
| C-H | COc1c[c]cc(C(=O)Cc2ccccc2)c1 + hydrogen atom ([H]) | 472 |
| C-H | COc1cccc(C(=O)Cc2cc[c]cc2)c1 + hydrogen atom ([H]) | 473 |
| C-H | COc1[c]ccc(C(=O)Cc2ccccc2)c1 + hydrogen atom ([H]) | 475 |
| C-H | COc1[c]c(C(=O)Cc2ccccc2)ccc1 + hydrogen atom ([H]) | 477 |

### CCC(CS(C)=O)=NC

| bond | radicals formed | bond dissociation enthalpy (kJ/mol) |
| --- | --- | --- |
| C-S | [CH2]C(CC)=NC + C[S]=O | 187 |
| C-S | CCC(C[S]=O)=NC + methyl radical ([CH3]) | 232 |
| C-N | CCC(=[N])CS(C)=O + methyl radical ([CH3]) | 302 |
| C-C | methyl radical ([CH3]) + [CH2]C(CS(C)=O)=NC | 328 |
| C-C | ethyl radical ([CH2]C) + CN=[C]CS(C)=O | 360 |
| C-H | [CH2]N=C(CC)CS(C)=O + hydrogen atom ([H]) | 362 |
| C-C | CC[C]=NC + [CH2]S(C)=O | 363 |
| C-H | C[CH]C(CS(C)=O)=NC + hydrogen atom ([H]) | 371 |
| C-H | CCC([CH]S(C)=O)=NC + hydrogen atom ([H]) | 382 |
| C-H | [CH2]CC(CS(C)=O)=NC + hydrogen atom ([H]) | 424 |
| C-H | [CH2]S(=O)CC(CC)=NC + hydrogen atom ([H]) | 425 |

### CCc1cc(OC)ccc1N(C)C

| bond | radicals formed | bond dissociation enthalpy (kJ/mol) |
| --- | --- | --- |
| C-O | CCc1cc([O])ccc1N(C)C + methyl radical ([CH3]) | 254 |
| C-N | CCc1cc(OC)ccc1[N]C + methyl radical ([CH3]) | 272 |
| C-C | methyl radical ([CH3]) + [CH2]c1cc(OC)ccc1N(C)C | 319 |
| C-H | C[CH]c1cc(OC)ccc1N(C)C + hydrogen atom ([H]) | 361 |
| C-H | [CH2]N(C)c1ccc(OC)cc1CC + hydrogen atom ([H]) | 384 |
| C-N | CCc1[c]ccc(OC)c1 + C[N]C | 388 |
| C-H | [CH2]Oc1ccc(N(C)C)c(CC)c1 + hydrogen atom ([H]) | 407 |
| C-C | ethyl radical ([CH2]C) + COc1c[c]c(N(C)C)cc1 | 417 |
| C-O | CCc1c[c]ccc1N(C)C + methoxy radical (C[O]) | 425 |
| C-H | [CH2]Cc1cc(OC)ccc1N(C)C + hydrogen atom ([H]) | 427 |
| C-H | CCc1cc(OC)c[c]c1N(C)C + hydrogen atom ([H]) | 467 |
| C-H | CCc1[c]c(OC)ccc1N(C)C + hydrogen atom ([H]) | 469 |
| C-H | CCc1cc(OC)[c]cc1N(C)C + hydrogen atom ([H]) | 469 |

### O=Cc1cc([N+](=O)[O-])[nH]n1

| bond | radicals formed | bond dissociation enthalpy (kJ/mol) |
| --- | --- | --- |
| C-N | O=Cc1c[c][nH]n1 + O=[N+][O-] | 312 |
| C-H | O=[C]c1cc([N+](=O)[O-])[nH]n1 + hydrogen atom ([H]) | 388 |
| C-C | formyl radical ([CH]=O) + O=[N+]([O-])c1c[c]n[nH]1 | 432 |
| N-H | O=CC1=N[N]C([N+](=O)[O-])=C1 + hydrogen atom ([H]) | 479 |
| C-H | O=Cc1[c]c([N+](=O)[O-])[nH]n1 + hydrogen atom ([H]) | 519 |

### O=C(O)CC(=O)Br

| bond | radicals formed | bond dissociation enthalpy (kJ/mol) |
| --- | --- | --- |
| C-Br | O=[C]CC(=O)O + bromine atom ([Br]) | 285 |
| C-C | O=[C]O + [CH2]C(=O)Br | 351 |
| C-H | O=C(O)[CH]C(=O)Br + hydrogen atom ([H]) | 394 |
| C-O | O=[C]CC(=O)Br + hydroxyl radical ([OH]) | 457 |
| O-H | [O]C(=O)CC(=O)Br + hydrogen atom ([H]) | 466 |

### CCCS(=O)(=O)NCS(C)(=O)=O

| bond | radicals formed | bond dissociation enthalpy (kJ/mol) |
| --- | --- | --- |
| C-S | [CH2]NS(=O)(=O)CCC + C[S](=O)=O | 282 |
| C-S | CCCS(=O)(=O)NC[S](=O)=O + methyl radical ([CH3]) | 307 |
| N-S | CCC[S](=O)=O + CS(=O)(=O)C[NH] | 315 |
| C-S | [CH2]CC + CS(=O)(=O)CN[S](=O)=O | 325 |
| C-C | methyl radical ([CH3]) + [CH2]CS(=O)(=O)NCS(C)(=O)=O | 376 |
| C-N | CCCS([NH])(=O)=O + [CH2]S(C)(=O)=O | 382 |
| C-C | ethyl radical ([CH2]C) + [CH2]S(=O)(=O)NCS(C)(=O)=O | 387 |
| C-H | CCCS(=O)(=O)N[CH]S(C)(=O)=O + hydrogen atom ([H]) | 393 |
| C-H | C[CH]CS(=O)(=O)NCS(C)(=O)=O + hydrogen atom ([H]) | 409 |
| C-H | CC[CH]S(=O)(=O)NCS(C)(=O)=O + hydrogen atom ([H]) | 420 |
| C-H | [CH2]CCS(=O)(=O)NCS(C)(=O)=O + hydrogen atom ([H]) | 427 |
| N-H | CCCS(=O)(=O)[N]CS(C)(=O)=O + hydrogen atom ([H]) | 433 |
| C-H | [CH2]S(=O)(=O)CNS(=O)(=O)CCC + hydrogen atom ([H]) | 439 |

### C#CCNC(=O)C(N)Br

| bond | radicals formed | bond dissociation enthalpy (kJ/mol) |
| --- | --- | --- |
| C-Br | C#CCNC(=O)[CH]N + bromine atom ([Br]) | 243 |
| C-H | C#C[CH]NC(=O)C(N)Br + hydrogen atom ([H]) | 346 |
| C-N | C#C[CH2] + [NH]C(=O)C(N)Br | 349 |
| C-C | C#CCN[C]=O + N[CH]Br | 356 |
| C-N | C#CCNC(=O)[CH]Br + amino radical ([NH2]) | 357 |
| C-H | C#CCNC(=O)[C](N)Br + hydrogen atom ([H]) | 362 |
| C-N | C#CC[NH] + NC(Br)[C]=O | 418 |
| N-H | C#CCNC(=O)C([NH])Br + hydrogen atom ([H]) | 435 |
| N-H | C#CC[N]C(=O)C(N)Br + hydrogen atom ([H]) | 453 |
| C-C | [C]#C + [CH2]NC(=O)C(N)Br | 486 |
| C-H | [C]#CCNC(=O)C(N)Br + hydrogen atom ([H]) | 560 |